**Conformers (calculated, gas phase, atoms numbered as in the SMILES, hydrogens last, ±0.4 kJ/mol)**

CC[C@]1(/C=C\n2cc3c(c2)CC3)CNC[C@@H](SC)C1

conformer: shape | relative energy (kJ/mol)
1: C1-C2-C3-C4 -67°; C2-C3-C4-C5 151°; C4-C5-N6-C7 -103°; C15-C16-S17-C18 72°; C2 on C3 axial; C4 on C3 equatorial; S17 on C16 equatorial | 0.0
2: C1-C2-C3-C4 -69°; C2-C3-C4-C5 148°; C4-C5-N6-C7 -96°; C15-C16-S17-C18 -72°; C2 on C3 axial; C4 on C3 equatorial; S17 on C16 equatorial | 4.1
3: C1-C2-C3-C4 60°; C2-C3-C4-C5 35°; C4-C5-N6-C7 -112°; C15-C16-S17-C18 -70°; C2 on C3 axial; C4 on C3 equatorial; S17 on C16 equatorial | 5.6
4: C1-C2-C3-C4 -58°; C2-C3-C4-C5 -91°; C4-C5-N6-C7 71°; C15-C16-S17-C18 69°; C2 on C3 axial; C4 on C3 equatorial; S17 on C16 equatorial | 6.3
5: C1-C2-C3-C4 63°; C2-C3-C4-C5 -152°; C4-C5-N6-C7 -76°; C15-C16-S17-C18 -169°; C2 on C3 axial; C4 on C3 equatorial; S17 on C16 equatorial | 7.0

CS(=O)(=O)/C=N/C(=O)CC(F)(F)F

1: C1-S2-C5-N6 0°; C5-N6-C7-O8 64°; N6-C7-C9-C10 52°; C7-C9-C10-F11 -74° | 0.0
2: C1-S2-C5-N6 -8°; C5-N6-C7-O8 -51°; N6-C7-C9-C10 -178°; C7-C9-C10-F11 -62° | 1.3

CS(=O)(=O)/C=N\C(=O)CC(F)(F)F

1: C1-S2-C5-N6 -83°; C5-N6-C7-O8 78°; N6-C7-C9-C10 -168°; C7-C9-C10-F11 -62° | 0.0
2: C1-S2-C5-N6 -85°; C5-N6-C7-O8 80°; N6-C7-C9-C10 -102°; C7-C9-C10-F11 178° | 1.2
3: C1-S2-C5-N6 125°; C5-N6-C7-O8 94°; N6-C7-C9-C10 -8°; C7-C9-C10-F11 -58° | 8.3
4: C1-S2-C5-N6 -87°; C5-N6-C7-O8 69°; N6-C7-C9-C10 71°; C7-C9-C10-F11 -52° | 10.0

C=C/C=C/CC(C)=O

1: C1-C2-C3-C4 -180°; C3-C4-C5-C6 115°; C4-C5-C6-C7 -83° | 0.0
2: C1-C2-C3-C4 180°; C3-C4-C5-C6 129°; C4-C5-C6-C7 -166° | 0.5
3: C1-C2-C3-C4 180°; C3-C4-C5-C6 -108°; C4-C5-C6-C7 -68° | 3.0
4: C1-C2-C3-C4 180°; C3-C4-C5-C6 -19°; C4-C5-C6-C7 -79° | 4.2
5: C1-C2-C3-C4 34°; C3-C4-C5-C6 114°; C4-C5-C6-C7 -81° | 12.3

OC[C@H]1CSC[C@@H]1O

1: H9-O1-C2-C3 177°; O1-C2-C3-C4 179°; C6-C7-O8-H18 -161°; hydrogen bond O8-H···O1 1.99 Å | 0.0
2: H9-O1-C2-C3 -73°; O1-C2-C3-C4 -179°; C6-C7-O8-H18 -167°; hydrogen bond O8-H···O1 2.05 Å | 0.5
3: H9-O1-C2-C3 -178°; O1-C2-C3-C4 -173°; C6-C7-O8-H18 -42° | 3.1
4: H9-O1-C2-C3 48°; O1-C2-C3-C4 -59°; C6-C7-O8-H18 -41° | 4.8
5: H9-O1-C2-C3 -173°; O1-C2-C3-C4 -59°; C6-C7-O8-H18 75° | 6.5

Cn1nncc1N(C(=O)c1nnc2nonc2n1)C(C)(C)CCN

1: C5-C6-N7-C8 -81°; C6-N7-C8-O9 175°; N7-C8-C10-N11 101°; C6-N7-C19-C20 5°; N7-C19-C22-C23 47° | 0.0
2: C5-C6-N7-C8 -73°; C6-N7-C8-O9 164°; N7-C8-C10-N11 116°; C6-N7-C19-C20 26°; N7-C19-C22-C23 -175° | 3.9
3: C5-C6-N7-C8 71°; C6-N7-C8-O9 -166°; N7-C8-C10-N11 61°; C6-N7-C19-C20 99°; N7-C19-C22-C23 -180° | 5.9
4: C5-C6-N7-C8 80°; C6-N7-C8-O9 178°; N7-C8-C10-N11 74°; C6-N7-C19-C20 -113°; N7-C19-C22-C23 75° | 5.9
5: C5-C6-N7-C8 79°; C6-N7-C8-O9 -175°; N7-C8-C10-N11 -104°; C6-N7-C19-C20 114°; N7-C19-C22-C23 -168° | 9.4